Bond lengths and angles (calculated, isolated molecules, atoms numbered as in the SMILES, hydrogens last)

C=Cc1sccc1S[C@@H]1NCCCCO1:

| bond | length (Å) |
| --- | --- |
| C1=C2 | 1.338 |
| C2-C3 | 1.453 |
| C3:S4 | 1.724 |
| S4:C5 | 1.714 |
| C5:C6 | 1.362 |
| C6:C7 | 1.427 |
| C7-S8 | 1.758 |
| S8-C9 | 1.870 |
| C9-N10 | 1.420 |
| N10-C11 | 1.462 |
| C11-C12 | 1.523 |
| C12-C13 | 1.525 |
| C13-C14 | 1.519 |
| C14-O15 | 1.431 |
| C7:C3 | 1.382 |
| O15-C9 | 1.392 |

| angle | value (degrees) |
| --- | --- |
| C1-C2-C3 | 125.6 |
| C2-C3-S4 | 122.3 |
| C2-C3-C7 | 127.0 |
| S4-C3-C7 | 110.6 |
| C3-S4-C5 | 92.4 |
| S4-C5-C6 | 111.8 |
| C5-C6-C7 | 112.5 |
| C6-C7-S8 | 123.3 |
| C6-C7-C3 | 112.6 |
| S8-C7-C3 | 124.0 |
| C7-S8-C9 | 96.7 |
| S8-C9-N10 | 116.2 |
| S8-C9-O15 | 101.5 |
| N10-C9-O15 | 112.3 |

C=Cc1scnc1F:

| bond | length (Å) |
| --- | --- |
| C1=C2 | 1.337 |
| C2-C3 | 1.449 |
| C3:S4 | 1.723 |
| S4:C5 | 1.717 |
| C5:N6 | 1.304 |
| N6:C7 | 1.350 |
| C7-F8 | 1.325 |
| C7:C3 | 1.368 |

| angle | value (degrees) |
| --- | --- |
| C1-C2-C3 | 125.2 |
| C2-C3-S4 | 125.5 |
| C2-C3-C7 | 127.6 |
| S4-C3-C7 | 107.0 |
| C3-S4-C5 | 89.8 |
| S4-C5-N6 | 115.7 |
| C5-N6-C7 | 108.5 |
| N6-C7-F8 | 118.1 |
| N6-C7-C3 | 119.0 |
| F8-C7-C3 | 122.9 |